Bond lengths and angles of c1[nH]nnc1CO[C@]12CCCC[C@H]1CC[C@H]1O[C@H]12 (computed, isolated molecules, atoms numbered as in the SMILES, hydrogens last)

bond	length (Å)
C1:N2	1.352
N2:N3	1.339
N3:N4	1.303
N4:C5	1.361
C5-C6	1.488
C6-O7	1.413
O7-C8	1.434
C8-C9	1.527
C9-C10	1.523
C10-C11	1.523
C11-C12	1.524
C12-C13	1.528
C13-C14	1.529
C14-C15	1.526
C15-C16	1.502
C16-O17	1.431
O17-C18	1.432
C5:C1	1.369
C13-C8	1.537
C18-C16	1.467
C18-C8	1.526

angle	value (degrees)
N2-C1-C5	103.5
C1-N2-N3	111.8
N2-N3-N4	106.9
N3-N4-C5	109.1
N4-C5-C6	122.1
N4-C5-C1	108.7
C6-C5-C1	129.3
C5-C6-O7	107.3
C6-O7-C8	116.2
O7-C8-C9	104.4
O7-C8-C13	111.2
O7-C8-C18	108.1
C9-C8-C13	112.2
C9-C8-C18	109.3